**Effects of one substituent (computed, isolated molecules, 298.15 K, machine-learned potential, ±0.6 kcal/mol)**

Addition of methanol to the carbonyl group with CO

substituent: molecule | product | reaction enthalpy (kcal/mol)
4-pyridyl: O=C(Cc1ccncc1)CC(O)S | COC(O)(Cc1ccncc1)CC(O)S | -12.3
methoxy: COCC(=O)CC(O)S | COCC(O)(CC(O)S)OC | -10.6
methoxymethyl: COCCC(=O)CC(O)S | COCCC(O)(CC(O)S)OC | -9.5
H: CC(=O)CC(O)S | COC(C)(O)CC(O)S | -7.2
hydroxy: O=C(CO)CC(O)S | COC(O)(CO)CC(O)S | -6.7

Bond dissociation enthalpy

substituent: molecule | product | bond dissociation enthalpy (kcal/mol)
methoxycarbonyl: COC(=O)COC(=O)C(O)C(C)=O | [CH2]C(=O)OC + CC(=O)C(O)C([O])=O | 85.3
acetamido: CC(=O)NCOC(=O)C(O)C(C)=O | [CH2]NC(C)=O + CC(=O)C(O)C([O])=O | 87.0
isopropyl: CC(=O)C(O)C(=O)OCC(C)C | CC(=O)C(O)C([O])=O + [CH2]C(C)C | 91.5
tert-butyl: CC(=O)C(O)C(=O)OCC(C)(C)C | CC(=O)C(O)C([O])=O + [CH2]C(C)(C)C | 92.4
hydroxy: CC(=O)C(O)C(=O)OCO | CC(=O)C(O)C([O])=O + [CH2]O | 93.7

substituent: molecule | product | bond dissociation enthalpy (kcal/mol)
bromo: [N-]=[N+]=CCC(=O)OCBr | [N-]=[N+]=CC[C]=O + [O]CBr | 95.7
acetoxy: CC(=O)OCOC(=O)CC=[N+]=[N-] | CC(=O)OC[O] + [N-]=[N+]=CC[C]=O | 95.8
acetyl: CC(=O)COC(=O)CC=[N+]=[N-] | CC(=O)C[O] + [N-]=[N+]=CC[C]=O | 98.9
cyclopropyl: [N-]=[N+]=CCC(=O)OCC1CC1 | [N-]=[N+]=CC[C]=O + [O]CC1CC1 | 99.3
phenyl: [N-]=[N+]=CCC(=O)OCc1ccccc1 | [N-]=[N+]=CC[C]=O + [O]Cc1ccccc1 | 99.6